## Conformers, computed (gas phase, atoms numbered as in the SMILES, hydrogens last, machine-learned potential, ±0.004 eV)

### CC(=O)c1cccc(O)c1C#Cc1ccncc1

{"conformer": "1", "shape": "C1-C2-C4-C5 -7°; C7-C8-O9-H25 -180°", "relative_energy_ev": 0.000}
{"conformer": "2", "shape": "C1-C2-C4-C5 162°; C7-C8-O9-H25 -180°", "relative_energy_ev": 0.039}
{"conformer": "3", "shape": "C1-C2-C4-C5 149°; C7-C8-O9-H25 0°", "relative_energy_ev": 0.184}
{"conformer": "4", "shape": "C1-C2-C4-C5 -20°; C7-C8-O9-H25 -1°", "relative_energy_ev": 0.209}

### CC(=O)c1cccc(S(=O)(=O)[C@@]23CC[C@@H]2C3)n1

{"conformer": "1", "shape": "C1-C2-C4-C5 179°; C7-C8-S9-O10 15°; C8-S9-C12-C13 88°", "relative_energy_ev": 0.000}
{"conformer": "2", "shape": "C1-C2-C4-C5 -179°; C7-C8-S9-O10 -5°; C8-S9-C12-C13 85°", "relative_energy_ev": 0.012}
{"conformer": "3", "shape": "C1-C2-C4-C5 178°; C7-C8-S9-O10 13°; C8-S9-C12-C13 -52°", "relative_energy_ev": 0.021}
{"conformer": "4", "shape": "C1-C2-C4-C5 180°; C7-C8-S9-O10 -12°; C8-S9-C12-C13 -70°", "relative_energy_ev": 0.044}

### CC(=O)c1cccc(S[C@@H](NO)c2cnn[nH]2)c1

{"conformer": "1", "shape": "C1-C2-C4-C5 -175°; C7-C8-S9-C10 99°; C8-S9-C10-N11 -54°; S9-C10-N11-O12 -58°; C10-N11-O12-H27 -127°", "relative_energy_ev": 0.000}
{"conformer": "2", "shape": "C1-C2-C4-C5 -1°; C7-C8-S9-C10 -96°; C8-S9-C10-N11 -79°; S9-C10-N11-O12 -159°; C10-N11-O12-H27 -121°", "relative_energy_ev": 0.013}
{"conformer": "3", "shape": "C1-C2-C4-C5 2°; C7-C8-S9-C10 87°; C8-S9-C10-N11 69°; S9-C10-N11-O12 55°; C10-N11-O12-H27 -45°", "relative_energy_ev": 0.049}
{"conformer": "4", "shape": "C1-C2-C4-C5 -177°; C7-C8-S9-C10 101°; C8-S9-C10-N11 -64°; S9-C10-N11-O12 175°; C10-N11-O12-H27 123°; hydrogen bond N17-H···O12 2.16 Å", "relative_energy_ev": 0.071}
{"conformer": "5", "shape": "C1-C2-C4-C5 1°; C7-C8-S9-C10 -97°; C8-S9-C10-N11 -76°; S9-C10-N11-O12 -160°; C10-N11-O12-H27 -117°", "relative_energy_ev": 0.086}

### CC(=O)c1cccc2[nH]nc(/C=C/N(N)c3ccc(Br)cc3)c12

{"conformer": "1", "shape": "C1-C2-C4-C5 -28°; N10-C11-C12-C13 22°; C12-C13-N14-N15 7°; C13-N14-N15-H33 53°; C13-N14-C16-C17 16°", "relative_energy_ev": 0.000}
{"conformer": "2", "shape": "C1-C2-C4-C5 27°; N10-C11-C12-C13 -14°; C12-C13-N14-N15 6°; C13-N14-N15-H33 52°; C13-N14-C16-C17 18°", "relative_energy_ev": 0.002}
{"conformer": "3", "shape": "C1-C2-C4-C5 118°; N10-C11-C12-C13 145°; C12-C13-N14-N15 8°; C13-N14-N15-H33 50°; C13-N14-C16-C17 -159°", "relative_energy_ev": 0.048}
{"conformer": "4", "shape": "C1-C2-C4-C5 -114°; N10-C11-C12-C13 21°; C12-C13-N14-N15 8°; C13-N14-N15-H33 50°; C13-N14-C16-C17 20°", "relative_energy_ev": 0.090}

### CC(=O)c1cccc2[nH]nc(/C=C\N(N)c3ccc(Br)cc3)c12

{"conformer": "1", "shape": "C1-C2-C4-C5 129°; N10-C11-C12-C13 137°; C12-C13-N14-N15 155°; C13-N14-N15-H33 123°; C13-N14-C16-C17 165°; hydrogen bond N15-H···O3 2.14 Å", "relative_energy_ev": 0.000}
{"conformer": "2", "shape": "C1-C2-C4-C5 -39°; N10-C11-C12-C13 139°; C12-C13-N14-N15 -47°; C13-N14-N15-H33 -36°; C13-N14-C16-C17 148°", "relative_energy_ev": 0.103}
{"conformer": "3", "shape": "C1-C2-C4-C5 30°; N10-C11-C12-C13 12°; C12-C13-N14-N15 35°; C13-N14-N15-H33 43°; C13-N14-C16-C17 -153°; hydrogen bond N15-H···N10 1.98 Å", "relative_energy_ev": 0.123}
{"conformer": "4", "shape": "C1-C2-C4-C5 119°; N10-C11-C12-C13 -20°; C12-C13-N14-N15 -27°; C13-N14-N15-H33 -45°; C13-N14-C16-C17 152°; hydrogen bond N15-H···N10 2.00 Å", "relative_energy_ev": 0.133}
{"conformer": "5", "shape": "C1-C2-C4-C5 29°; N10-C11-C12-C13 -137°; C12-C13-N14-N15 -141°; C13-N14-N15-H33 53°; C13-N14-C16-C17 -175°", "relative_energy_ev": 0.139}

### CC(=O)c1cccc2c(C(F)(F)F)nccc12

{"conformer": "1", "shape": "C1-C2-C4-C5 19°; C8-C9-C10-F11 59°", "relative_energy_ev": 0.000}
{"conformer": "2", "shape": "C1-C2-C4-C5 137°; C8-C9-C10-F11 60°", "relative_energy_ev": 0.101}